Bond lengths and angles (computed, gas phase, atoms numbered as in the SMILES, hydrogens last)

CC(=O)NC(=O)c1ccc(C(C)(C)C)c(F)c1CO

{"bond": "C1-C2", "length_angstrom": 1.497}
{"bond": "C2=O3", "length_angstrom": 1.212}
{"bond": "C2-N4", "length_angstrom": 1.399}
{"bond": "N4-C5", "length_angstrom": 1.378}
{"bond": "C5=O6", "length_angstrom": 1.214}
{"bond": "C5-C7", "length_angstrom": 1.503}
{"bond": "C7:C8", "length_angstrom": 1.390}
{"bond": "C8:C9", "length_angstrom": 1.387}
{"bond": "C9:C10", "length_angstrom": 1.395}
{"bond": "C10-C11", "length_angstrom": 1.525}
{"bond": "C11-C12", "length_angstrom": 1.534}
{"bond": "C11-C13", "length_angstrom": 1.528}
{"bond": "C11-C14", "length_angstrom": 1.534}
{"bond": "C10:C15", "length_angstrom": 1.396}
{"bond": "C15-F16", "length_angstrom": 1.350}
{"bond": "C15:C17", "length_angstrom": 1.390}
{"bond": "C17-C18", "length_angstrom": 1.503}
{"bond": "C18-O19", "length_angstrom": 1.432}
{"bond": "C17:C7", "length_angstrom": 1.403}
{"bond": "C1-H20", "length_angstrom": 1.085}
{"bond": "C1-H21", "length_angstrom": 1.087}
{"bond": "C1-H22", "length_angstrom": 1.087}
{"bond": "N4-H23", "length_angstrom": 1.017}
{"bond": "C8-H24", "length_angstrom": 1.080}
{"bond": "C9-H25", "length_angstrom": 1.079}
{"bond": "C12-H26", "length_angstrom": 1.090}
{"bond": "C12-H27", "length_angstrom": 1.091}
{"bond": "C12-H28", "length_angstrom": 1.087}
{"bond": "C13-H29", "length_angstrom": 1.090}
{"bond": "C13-H30", "length_angstrom": 1.090}
{"bond": "C13-H31", "length_angstrom": 1.090}
{"bond": "C14-H32", "length_angstrom": 1.087}
{"bond": "C14-H33", "length_angstrom": 1.091}
{"bond": "C14-H34", "length_angstrom": 1.090}
{"bond": "C18-H35", "length_angstrom": 1.092}
{"bond": "C18-H36", "length_angstrom": 1.087}
{"bond": "O19-H37", "length_angstrom": 0.961}

{"angle": "C1-C2-O3", "value_degrees": 123.3}
{"angle": "C1-C2-N4", "value_degrees": 119.0}
{"angle": "O3-C2-N4", "value_degrees": 117.7}
{"angle": "C2-N4-C5", "value_degrees": 128.8}
{"angle": "N4-C5-O6", "value_degrees": 123.9}
{"angle": "N4-C5-C7", "value_degrees": 115.4}
{"angle": "O6-C5-C7", "value_degrees": 120.7}
{"angle": "C5-C7-C8", "value_degrees": 115.4}
{"angle": "C5-C7-C17", "value_degrees": 125.2}
{"angle": "C8-C7-C17", "value_degrees": 119.4}
{"angle": "C7-C8-C9", "value_degrees": 120.9}
{"angle": "C8-C9-C10", "value_degrees": 122.0}
{"angle": "C9-C10-C11", "value_degrees": 122.8}
{"angle": "C9-C10-C15", "value_degrees": 115.2}

C#Cc1coc(SC)n1

{"bond": "C1#C2", "length_angstrom": 1.206}
{"bond": "C2-C3", "length_angstrom": 1.419}
{"bond": "C3:C4", "length_angstrom": 1.353}
{"bond": "C4:O5", "length_angstrom": 1.368}
{"bond": "O5:C6", "length_angstrom": 1.355}
{"bond": "C6-S7", "length_angstrom": 1.733}
{"bond": "S7-C8", "length_angstrom": 1.800}
{"bond": "C6:N9", "length_angstrom": 1.292}
{"bond": "N9:C3", "length_angstrom": 1.401}
{"bond": "C1-H10", "length_angstrom": 1.061}
{"bond": "C4-H11", "length_angstrom": 1.072}
{"bond": "C8-H12", "length_angstrom": 1.085}
{"bond": "C8-H13", "length_angstrom": 1.085}
{"bond": "C8-H14", "length_angstrom": 1.087}

{"angle": "C1-C2-C3", "value_degrees": 179.9}
{"angle": "C2-C3-C4", "value_degrees": 128.3}
{"angle": "C2-C3-N9", "value_degrees": 122.7}
{"angle": "C4-C3-N9", "value_degrees": 109.0}
{"angle": "C3-C4-O5", "value_degrees": 108.1}
{"angle": "C4-O5-C6", "value_degrees": 104.1}
{"angle": "O5-C6-S7", "value_degrees": 115.9}
{"angle": "O5-C6-N9", "value_degrees": 115.2}
{"angle": "S7-C6-N9", "value_degrees": 128.9}
{"angle": "C6-S7-C8", "value_degrees": 97.7}
{"angle": "C6-N9-C3", "value_degrees": 103.7}